## Isomers (calculated, isolated molecules, 298.15 K)

### C12H22 (±0.01 eV)

isomer: enthalpy above the lowest of these (eV)
CC[C@@H]1CC[C@H]2CCCCC[C@@H]21: 0.129
CC[C@@H]1CC[C@@H]2CCCCC[C@H]21: 0.044
CC[C@@H]1CC[C@@H]2CCCCC[C@@H]21: 0.118
CC[C@@H]1CC[C@H]2CCCCC[C@H]21: 0.000

### C10H12N6O2S (±0.04 eV)

O=[N+]([O-])[C@@H]1CNC[C@@H]1CSc1nccc2n[nH]nc12: 2.658
CNc1c(NO)cccc1NC(=O)Nc1cnsn1: 0.000
CN(C)c1cnncc1S(=O)(=O)Nc1ccnnc1: 2.123

### C10H10F3NO (±0.011 eV)

FC(F)(F)OC/N=C/Cc1ccccc1: 0.000
FC(F)(F)OC/N=C\Cc1ccccc1: 0.204

### C10H12N2O3 (±0.03 eV)

CCCNC(=O)c1cccc([N+](=O)[O-])c1: 3.144
O=C(O)CCNC(=O)Cc1ccncc1: 0.000
NC(=O)CCCc1ccc([N+](=O)[O-])cc1: 2.887
CN(C)C(=O)Cc1ccc([N+](=O)[O-])cc1: 3.505
NCc1cccc(C(=O)OCC(N)=O)c1: 0.257

### C9H9NO2S (±0.01 eV)

O=C(/C=C\[C@@H](O)S)c1ccncc1: 0.054
O=C(/C=C/[C@@H](O)S)c1ccncc1: 0.000

### C6H7F3O3 (±0.01 eV)

O=C(O)[C@@H]1CO[C@H](C(F)(F)F)C1: 0.045
O=C(O)[C@@H]1CO[C@@H](C(F)(F)F)C1: 0.000